Bond dissociation enthalpy by substituent, computed (gas phase, 298.15 K, ±0.5 kcal/mol):

substituent	molecule	product	bond dissociation enthalpy (kcal/mol)
carbamoyl	NC(=O)c1c[nH]c2cc(O)ccc12	NC(=O)c1c[nH]c2cc(O)c[c]c12 + [H]	111.4
vinyl	C=Cc1c[nH]c2cc(O)ccc12	C=Cc1c[nH]c2cc(O)c[c]c12 + [H]	111.8
tert-butyl	CC(C)(C)c1c[nH]c2cc(O)ccc12	CC(C)(C)c1c[nH]c2cc(O)c[c]c12 + [H]	111.9
isopropyl	CC(C)c1c[nH]c2cc(O)ccc12	CC(C)c1c[nH]c2cc(O)c[c]c12 + [H]	112.2
dimethylamino	CN(C)c1c[nH]c2cc(O)ccc12	CN(C)c1c[nH]c2cc(O)c[c]c12 + [H]	112.5
acetamido	CC(=O)Nc1c[nH]c2cc(O)ccc12	CC(=O)Nc1c[nH]c2cc(O)c[c]c12 + [H]	112.5
phenyl	Oc1ccc2c(-c3ccccc3)c[nH]c2c1	Oc1c[c]c2c(-c3ccccc3)c[nH]c2c1 + [H]	112.6
aminomethyl	NCc1c[nH]c2cc(O)ccc12	NCc1c[nH]c2cc(O)c[c]c12 + [H]	112.7
cyclopropyl	Oc1ccc2c(C3CC3)c[nH]c2c1	Oc1c[c]c2c(C3CC3)c[nH]c2c1 + [H]	112.7
hydroxy	Oc1ccc2c(O)c[nH]c2c1	Oc1c[c]c2c(O)c[nH]c2c1 + [H]	112.8
ethyl	CCc1c[nH]c2cc(O)ccc12	CCc1c[nH]c2cc(O)c[c]c12 + [H]	112.9
amino	Nc1c[nH]c2cc(O)ccc12	Nc1c[nH]c2cc(O)c[c]c12 + [H]	113.0
methyl	Cc1c[nH]c2cc(O)ccc12	Cc1c[nH]c2cc(O)c[c]c12 + [H]	113.1
H	Oc1ccc2cc[nH]c2c1	Oc1c[c]c2cc[nH]c2c1 + [H]	113.1
benzyl	Oc1ccc2c(Cc3ccccc3)c[nH]c2c1	Oc1c[c]c2c(Cc3ccccc3)c[nH]c2c1 + [H]	113.1
acetyl	CC(=O)c1c[nH]c2cc(O)ccc12	CC(=O)c1c[nH]c2cc(O)c[c]c12 + [H]	113.7
hydroxymethyl	OCc1c[nH]c2cc(O)ccc12	OCc1c[nH]c2cc(O)c[c]c12 + [H]	113.8
methylthio	CSc1c[nH]c2cc(O)ccc12	CSc1c[nH]c2cc(O)c[c]c12 + [H]	113.8
acetoxy	CC(=O)Oc1c[nH]c2cc(O)ccc12	CC(=O)Oc1c[nH]c2cc(O)c[c]c12 + [H]	113.9
methoxy	COc1c[nH]c2cc(O)ccc12	COc1c[nH]c2cc(O)c[c]c12 + [H]	114.0
mercapto	Oc1ccc2c(S)c[nH]c2c1	Oc1c[c]c2c(S)c[nH]c2c1 + [H]	114.1
fluoro	Oc1ccc2c(F)c[nH]c2c1	Oc1c[c]c2c(F)c[nH]c2c1 + [H]	114.1
ethynyl	C#Cc1c[nH]c2cc(O)ccc12	C#Cc1c[nH]c2cc(O)c[c]c12 + [H]	114.2
trifluoromethyl	Oc1ccc2c(C(F)(F)F)c[nH]c2c1	Oc1c[c]c2c(C(F)(F)F)c[nH]c2c1 + [H]	114.2
chloro	Oc1ccc2c(Cl)c[nH]c2c1	Oc1c[c]c2c(Cl)c[nH]c2c1 + [H]	114.3
bromo	Oc1ccc2c(Br)c[nH]c2c1	Oc1c[c]c2c(Br)c[nH]c2c1 + [H]	114.3
formyl	O=Cc1c[nH]c2cc(O)ccc12	O=Cc1c[nH]c2cc(O)c[c]c12 + [H]	114.3
cyano	N#Cc1c[nH]c2cc(O)ccc12	N#Cc1c[nH]c2cc(O)c[c]c12 + [H]	114.5
methoxycarbonyl	COC(=O)c1c[nH]c2cc(O)ccc12	COC(=O)c1c[nH]c2cc(O)c[c]c12 + [H]	114.6
methylsulfonyl	CS(=O)(=O)c1c[nH]c2cc(O)ccc12	CS(=O)(=O)c1c[nH]c2cc(O)c[c]c12 + [H]	114.7
carboxy	O=C(O)c1c[nH]c2cc(O)ccc12	O=C(O)c1c[nH]c2cc(O)c[c]c12 + [H]	114.9
nitro	O=[N+]([O-])c1c[nH]c2cc(O)ccc12	O=[N+]([O-])c1c[nH]c2cc(O)c[c]c12 + [H]	115.2

substituent	molecule	product	bond dissociation enthalpy (kcal/mol)
cyclopropyl	ClCCC(Cc1ccccc1)C1CC1	ClC[CH]C(Cc1ccccc1)C1CC1 + [H]	98.7
carbamoyl	NC(=O)C(CCCl)Cc1ccccc1	NC(=O)C([CH]CCl)Cc1ccccc1 + [H]	98.7
acetamido	CC(=O)NC(CCCl)Cc1ccccc1	CC(=O)NC([CH]CCl)Cc1ccccc1 + [H]	98.9
methoxy	COC(CCCl)Cc1ccccc1	COC([CH]CCl)Cc1ccccc1 + [H]	99.0
hydroxymethyl	OCC(CCCl)Cc1ccccc1	OCC([CH]CCl)Cc1ccccc1 + [H]	99.0
acetoxy	CC(=O)OC(CCCl)Cc1ccccc1	CC(=O)OC([CH]CCl)Cc1ccccc1 + [H]	99.7

substituent	molecule	product	bond dissociation enthalpy (kcal/mol)
vinyl	C#CCCCCC=C	C#CCCC[CH]C=C + [H]	85.4
phenyl	C#CCCCCc1ccccc1	C#CCCC[CH]c1ccccc1 + [H]	87.9
ethynyl	C#CCCCCC#C	C#C[CH]CCCC#C + [H]	89.2
formyl	C#CCCCCC=O	C#CCCC[CH]C=O + [H]	90.9
azido	C#CCCCCN=[N+]=[N-]	C#CCCC[CH]N=[N+]=[N-] + [H]	91.1
amino	C#CCCCCN	C#CCCC[CH]N + [H]	91.8
dimethylamino	C#CCCCCN(C)C	C#CCCC[CH]N(C)C + [H]	91.9
acetyl	C#CCCCCC(C)=O	C#CCCC[CH]C(C)=O + [H]	92.0
methylthio	C#CCCCCSC	C#CCCC[CH]SC + [H]	92.7
cyano	C#CCCCCC#N	C#CCCC[CH]C#N + [H]	92.8
mercapto	C#CCCCCS	C#CCCC[CH]S + [H]	92.9
acetamido	C#CCCCCNC(C)=O	C#CCCC[CH]NC(C)=O + [H]	93.3
methoxycarbonyl	C#CCCCCC(=O)OC	C#CCCC[CH]C(=O)OC + [H]	94.2
carbamoyl	C#CCCCCC(N)=O	C#CCCC[CH]C(N)=O + [H]	94.3
carboxy	C#CCCCCC(=O)O	C#CCCC[CH]C(=O)O + [H]	94.5
hydroxy	C#CCCCCO	C#CCCC[CH]O + [H]	95.1
methoxy	C#CCCCCOC	C#CCCC[CH]OC + [H]	95.1
cyclopropyl	C#CCCCCC1CC1	C#CCCC[CH]C1CC1 + [H]	96.8
nitro	C#CCCCC[N+](=O)[O-]	C#CCCC[CH][N+](=O)[O-] + [H]	96.8
chloro	C#CCCCCCl	C#CCCC[CH]Cl + [H]	97.4
acetoxy	C#CCCCCOC(C)=O	C#CCCC[CH]OC(C)=O + [H]	98.0
hydroxymethyl	C#CCCCCCO	C#CCCC[CH]CO + [H]	98.2
dimethylphosphoryl	C#CCCCCP(C)(C)=O	C#CCCC[CH]P(C)(C)=O + [H]	98.4
bromo	C#CCCCCBr	C#CCCC[CH]Br + [H]	98.6
methyl	C#CCCCCC	C#CCCC[CH]C + [H]	98.7
ethyl	C#CCCCCCC	C#CCCC[CH]CC + [H]	99.0
isopropyl	C#CCCCCC(C)C	C#CCCC[CH]C(C)C + [H]	99.0
aminomethyl	C#CCCCCCN	C#CCCC[CH]CN + [H]	99.1
benzyl	C#CCCCCCc1ccccc1	C#CCCC[CH]Cc1ccccc1 + [H]	99.4
tert-butyl	C#CCCCCC(C)(C)C	C#CCCC[CH]C(C)(C)C + [H]	99.4
fluoro	C#CCCCCF	C#CCCC[CH]F + [H]	99.4
methylsulfonyl	C#CCCCCS(C)(=O)=O	C#CCCC[CH]S(C)(=O)=O + [H]	99.9
H	C#CCCCC	C#CCCC[CH2] + [H]	101.4
trifluoromethyl	C#CCCCCC(F)(F)F	C#CCCC[CH]C(F)(F)F + [H]	102.1